Bond strengths, calculated (gas phase, 298.15 K, ±0.6 kcal/mol)

COC(=O)c1cc(C)cc(SC)c1:

| bond | radicals formed | bond dissociation enthalpy (kcal/mol) |
| --- | --- | --- |
| C-O | [CH3] (methyl radical) + CSc1cc(C)cc(C([O])=O)c1 | 87.4 |
| C-O | C[O] (methoxy radical) + CSc1cc(C)cc([C]=O)c1 | 100.4 |
| C-C | CO[C]=O + CSc1c[c]cc(C)c1 | 107.8 |
| C-C | COC(=O)c1c[c]cc(SC)c1 + [CH3] (methyl radical) | 103.6 |
| C-S | COC(=O)c1c[c]cc(C)c1 + C[S] | 86.8 |
| C-S | COC(=O)c1cc(C)cc([S])c1 + [CH3] (methyl radical) | 68.1 |
| C-H | [CH2]OC(=O)c1cc(C)cc(SC)c1 + [H] (hydrogen atom) | 99.1 |
| C-H | COC(=O)c1[c]c(C)cc(SC)c1 + [H] (hydrogen atom) | 114.1 |
| C-H | [CH2]c1cc(SC)cc(C(=O)OC)c1 + [H] (hydrogen atom) | 90.4 |
| C-H | COC(=O)c1cc(C)[c]c(SC)c1 + [H] (hydrogen atom) | 113.2 |
| C-H | [CH2]Sc1cc(C)cc(C(=O)OC)c1 + [H] (hydrogen atom) | 94.4 |
| C-H | COC(=O)c1[c]c(SC)cc(C)c1 + [H] (hydrogen atom) | 113.5 |

C=CCc1ccccc1 (allylbenzene):

| bond | radicals formed | bond dissociation enthalpy (kcal/mol) |
| --- | --- | --- |
| C-C | [CH]=C (vinyl radical) + [CH2]c1ccccc1 (benzyl radical) | 88.3 |
| C-C | [CH2]C=C (allyl radical) + [c]1ccccc1 (phenyl radical) | 88.1 |
| C-H | [CH]=CCc1ccccc1 + [H] (hydrogen atom) | 111.5 |
| C-H | C=[C]Cc1ccccc1 + [H] (hydrogen atom) | 107.7 |
| C-H | C=C[CH]c1ccccc1 + [H] (hydrogen atom) | 78.3 |
| C-H | C=CCc1[c]cccc1 + [H] (hydrogen atom) | 112.7 |
| C-H | C=CCc1c[c]ccc1 + [H] (hydrogen atom) | 112.5 |
| C-H | C=CCc1cc[c]cc1 + [H] (hydrogen atom) | 112.8 |

CCc1cc2cccc(C(F)(F)F)c2[nH]1:

| bond | radicals formed | bond dissociation enthalpy (kcal/mol) |
| --- | --- | --- |
| C-C | [CH3] (methyl radical) + [CH2]c1cc2cccc(C(F)(F)F)c2[nH]1 | 75.1 |
| C-C | [CH2]C (ethyl radical) + FC(F)(F)c1cccc2c[c][nH]c12 | 110.8 |
| C-C | CCc1cc2ccc[c]c2[nH]1 + F[C](F)F | 112.8 |
| C-F | CCc1cc2cccc([C](F)F)c2[nH]1 + [F] (fluorine atom) | 119.3 |
| C-H | [CH2]Cc1cc2cccc(C(F)(F)F)c2[nH]1 + [H] (hydrogen atom) | 101.4 |
| C-H | C[CH]c1cc2cccc(C(F)(F)F)c2[nH]1 + [H] (hydrogen atom) | 84.9 |
| C-H | CCc1[c]c2cccc(C(F)(F)F)c2[nH]1 + [H] (hydrogen atom) | 120.1 |
| C-H | CCc1cc2[c]ccc(C(F)(F)F)c2[nH]1 + [H] (hydrogen atom) | 113.2 |
| C-H | CCc1cc2c[c]cc(C(F)(F)F)c2[nH]1 + [H] (hydrogen atom) | 113.6 |
| C-H | CCc1cc2cc[c]c(C(F)(F)F)c2[nH]1 + [H] (hydrogen atom) | 114.3 |
| N-H | CCC1=Cc2cccc(C(F)(F)F)c2[N]1 + [H] (hydrogen atom) | 94.8 |

Nc1cc2ccc([N+](=O)[O-])cc2o1:

| bond | radicals formed | bond dissociation enthalpy (kcal/mol) |
| --- | --- | --- |
| C-N | [NH2] (amino radical) + O=[N+]([O-])c1ccc2c[c]oc2c1 | 114.7 |
| N-H | [NH]c1cc2ccc([N+](=O)[O-])cc2o1 + [H] (hydrogen atom) | 82.4 |
| C-H | Nc1[c]c2ccc([N+](=O)[O-])cc2o1 + [H] (hydrogen atom) | 121.4 |
| C-H | Nc1cc2[c]cc([N+](=O)[O-])cc2o1 + [H] (hydrogen atom) | 114.2 |
| C-H | Nc1cc2c[c]c([N+](=O)[O-])cc2o1 + [H] (hydrogen atom) | 115.6 |
| C-H | Nc1cc2ccc([N+](=O)[O-])[c]c2o1 + [H] (hydrogen atom) | 117.8 |
| C-N | Nc1cc2cc[c]cc2o1 + O=[N+][O-] | 75.6 |

C=Cc1ccc2ccc(CC)nc2c1:

| bond | radicals formed | bond dissociation enthalpy (kcal/mol) |
| --- | --- | --- |
| C-C | [CH]=C (vinyl radical) + CCc1ccc2cc[c]cc2n1 | 116.4 |
| C-C | C=Cc1ccc2cc[c]nc2c1 + [CH2]C (ethyl radical) | 98.0 |
| C-C | [CH2]c1ccc2ccc(C=C)cc2n1 + [CH3] (methyl radical) | 78.5 |
| C-H | [CH]=Cc1ccc2ccc(CC)nc2c1 + [H] (hydrogen atom) | 110.9 |
| C-H | C=[C]c1ccc2ccc(CC)nc2c1 + [H] (hydrogen atom) | 102.8 |
| C-H | C=Cc1[c]cc2ccc(CC)nc2c1 + [H] (hydrogen atom) | 112.4 |
| C-H | C=Cc1c[c]c2ccc(CC)nc2c1 + [H] (hydrogen atom) | 112.7 |
| C-H | C=Cc1ccc2[c]cc(CC)nc2c1 + [H] (hydrogen atom) | 112.2 |
| C-H | C=Cc1ccc2c[c]c(CC)nc2c1 + [H] (hydrogen atom) | 112.8 |
| C-H | C=Cc1ccc2ccc([CH]C)nc2c1 + [H] (hydrogen atom) | 86.8 |
| C-H | [CH2]Cc1ccc2ccc(C=C)cc2n1 + [H] (hydrogen atom) | 101.8 |
| C-H | C=Cc1[c]c2nc(CC)ccc2cc1 + [H] (hydrogen atom) | 115.2 |

COc1ccc(CN=COC(F)(F)F)cc1:

| bond | radicals formed | bond dissociation enthalpy (kcal/mol) |
| --- | --- | --- |
| C-O | [CH3] (methyl radical) + [O]c1ccc(CN=COC(F)(F)F)cc1 | 64.4 |
| C-O | C[O] (methoxy radical) + FC(F)(F)OC=NCc1cc[c]cc1 | 102.0 |
| C-C | COc1cc[c]cc1 + [CH2]N=COC(F)(F)F | 92.0 |
| C-N | [CH2]c1ccc(OC)cc1 + [N]=COC(F)(F)F | 70.4 |
| C-O | [CH]=NCc1ccc(OC)cc1 + [O]C(F)(F)F | 102.3 |
| C-O | COc1ccc(CN=C[O])cc1 + F[C](F)F | 86.9 |
| C-F | COc1ccc(CN=CO[C](F)F)cc1 + [F] (fluorine atom) | 126.8 |
| C-H | [CH2]Oc1ccc(CN=COC(F)(F)F)cc1 + [H] (hydrogen atom) | 97.6 |
| C-H | COc1[c]cc(CN=COC(F)(F)F)cc1 + [H] (hydrogen atom) | 112.6 |
| C-H | COc1c[c]c(CN=COC(F)(F)F)cc1 + [H] (hydrogen atom) | 112.9 |
| C-H | COc1ccc([CH]N=COC(F)(F)F)cc1 + [H] (hydrogen atom) | 77.1 |
| C-H | COc1ccc(CN=[C]OC(F)(F)F)cc1 + [H] (hydrogen atom) | 101.7 |